## Calculated reaction energies (gas phase, 298.15 K, ±0.02 to 0.05 eV)

reaction: type | heat of reaction (eV)
- N#CCC(N)C#N + chlorine (ClCl) → N#CCC(N)(Cl)C#N + hydrogen chloride (Cl): chlorination of a saturated carbon | -1.219
- N#CCC(N)C#N + methane (C) → hydrogen cyanide (C#N) + CCC(N)C#N: exchange of groups with methane | 0.272
- N#CCC(N)C#N + chlorine (ClCl) → N#CC(N)C(Cl)C#N + hydrogen chloride (Cl): chlorination of a saturated carbon | -0.956
- N#CCC(N)C#N + water (O) → N#CC(N)CC(N)=O: addition of water to the C≡N bond | -0.881
- N#CCC(N)C#N + methane (C) → CCC#N + N#CCN: exchange of groups with methane | 0.095
- N#CCC(N)C#N + water (O) → N#CCC(N)C(N)=O: addition of water to the C≡N bond | -1.034
- N#CCC(N)C1CO1 + chlorine (ClCl) → N#CCC(N)(Cl)C1CO1 + hydrogen chloride (Cl): chlorination of a saturated carbon | -1.459
- N#CCC(N)C1CO1 + chlorine (ClCl) → N#CCC(N)C1OC1Cl + hydrogen chloride (Cl): chlorination of a saturated carbon | -1.315
- N#CCC(N)C1CO1 + methane (C) → methyloxirane (CC1CO1) + N#CCCN: exchange of groups with methane | 0.245
- N#CCC(N)C1CO1 + water (O) → NC(=O)CC(N)C1CO1: addition of water to the C≡N bond | -0.808
- N#CCC(N)C1CO1 + methane (C) → hydrogen cyanide (C#N) + CCC(N)C1CO1: exchange of groups with methane | 0.440
- N#CCC(N)C1CO1 + water (O) → N#CCC(N)C(O)CO: opening of the epoxide with water | -1.059
- N#CCC(N)CC=O + water (O) → N#CCC(N)CC(O)O: hydration of the carbonyl group | -0.300
- N#CCC(N)CC=O + methanol (CO) → COC(O)CC(N)CC#N: addition of methanol to the carbonyl group | -0.506
- N#CCC(N)CC=O + hydrogen peroxide (OO) → N#CCC(N)CC(=O)O + water (O): oxidation of the C(=O)-H group with hydrogen peroxide | -3.850
- N#CCC(N)CC=O + hydrogen cyanide (C#N) → N#CCC(N)CC(O)C#N: addition of hydrogen cyanide to the carbonyl group | -0.554
- N#CCC(N)CC=O + hydrogen ([H][H]) → N#CCC(N)CCO: hydrogenation of the C=O bond | -0.800
- N#CCC(N)CC=O + water (O) → NC(=O)CC(N)CC=O: addition of water to the C≡N bond | -0.824
- N#CCC(N)CC=O + methane (C) → CC(N)CC#N + acetaldehyde (CC=O): exchange of groups with methane | 0.104
- N#CCC(N)CC=O + chlorine (ClCl) → N#CC(Cl)C(N)CC=O + hydrogen chloride (Cl): chlorination of a saturated carbon | -1.070
- N#CCC(N)CCF + chlorine (ClCl) → N#CC(Cl)C(N)CCF + hydrogen chloride (Cl): chlorination of a saturated carbon | -1.060
- N#CCC(N)CCF + methane (C) → hydrogen cyanide (C#N) + CCC(N)CCF: exchange of groups with methane | 0.498
- N#CCC(N)CCF + methane (C) → CCC#N + NCCCF: exchange of groups with methane | 0.279
- N#CCC(N)CCF + water (O) → NC(=O)CC(N)CCF: addition of water to the C≡N bond | -0.749
- N#CCC(N)CCF + chlorine (ClCl) → N#CCC(N)C(Cl)CF + hydrogen chloride (Cl): chlorination of a saturated carbon | -1.274
- N#CCC(N)CO + methane (C) → acetonitrile (CC#N) + CC(N)CO: exchange of groups with methane | 0.091
- N#CCC(N)CO + chlorine (ClCl) → N#CCC(N)(Cl)CO + hydrogen chloride (Cl): chlorination of a saturated carbon | -1.495
- N#CCC(N)CO → N#CCC(N)C=O + hydrogen ([H][H]): loss of hydrogen from the alcohol | 0.891
- N#CCC(N)CO + chlorine (ClCl) → N#CC(Cl)C(N)CO + hydrogen chloride (Cl): chlorination of a saturated carbon | -1.021
- N#CCC(N)CO → C=C(N)CC#N + water (O): loss of water | 0.243
- N#CCC(N)CO + water (O) → NC(=O)CC(N)CO: addition of water to the C≡N bond | -0.775
- N#CCC(N)CO + methane (C) → CCC#N + ethanolamine (NCCO): exchange of groups with methane | 0.261
- N#CCC(N)Cc1ccco1 + water (O) → NC(=O)CC(N)Cc1ccco1: addition of water to the C≡N bond | -0.777
- N#CCC(N)Cc1ccco1 + methane (C) → hydrogen cyanide (C#N) + CCC(N)Cc1ccco1: exchange of groups with methane | 0.478
- N#CCC(N)Cc1ccco1 + chlorine (ClCl) → N#CCC(N)Cc1cc(Cl)co1 + hydrogen chloride (Cl): chlorination of the aromatic ring | -1.104
- N#CCC(N)Cc1ccco1 + methane (C) → CC(N)CC#N + 2-methylfuran (Cc1ccco1): exchange of groups with methane | 0.127
- N#CCC(N)Cc1ccco1 + chlorine (ClCl) → N#CCC(N)C(Cl)c1ccco1 + hydrogen chloride (Cl): chlorination of a saturated carbon | -1.216
- N#CCC(N)Cc1ccco1 + chlorine (ClCl) → N#CCC(N)(Cl)Cc1ccco1 + hydrogen chloride (Cl): chlorination of a saturated carbon | -1.432
- N#CCC(N)Cc1ccco1 + nitric acid (O[N+](=O)[O-]) → N#CCC(N)Cc1cc([N+](=O)[O-])co1 + water (O): nitration of the aromatic ring with nitric acid | -1.156
- N#CCC(N)Cc1ccco1 + nitric acid (O[N+](=O)[O-]) → N#CCC(N)Cc1occc1[N+](=O)[O-] + water (O): nitration of the aromatic ring with nitric acid | -1.214
- N#CCC(N)c1cccs1 + chlorine (ClCl) → N#CC(Cl)C(N)c1cccs1 + hydrogen chloride (Cl): chlorination of a saturated carbon | -1.040
- N#CCC(N)c1cccs1 + methane (C) → acetonitrile (CC#N) + CC(N)c1cccs1: exchange of groups with methane | 0.102
- N#CCC(N)c1cccs1 + chlorine (ClCl) → N#CCC(N)c1ccc(Cl)s1 + hydrogen chloride (Cl): chlorination of the aromatic ring | -1.063
- N#CCC(N)c1cccs1 + chlorine (ClCl) → N#CCC(N)(Cl)c1cccs1 + hydrogen chloride (Cl): chlorination of a saturated carbon | -1.396
- N#CCC(N)c1cccs1 + water (O) → NC(=O)CC(N)c1cccs1: addition of water to the C≡N bond | -0.789
- N#CCC(N)c1cccs1 + nitric acid (O[N+](=O)[O-]) → N#CCC(N)c1ccc([N+](=O)[O-])s1 + water (O): nitration of the aromatic ring with nitric acid | -1.133
- N#CCC(N)c1cccs1 + methane (C) → 2-methylthiophene (Cc1cccs1) + N#CCCN: exchange of groups with methane | 0.238
- N#CCC(N)c1cccs1 + nitric acid (O[N+](=O)[O-]) → N#CCC(N)c1sccc1[N+](=O)[O-] + water (O): nitration of the aromatic ring with nitric acid | -1.253
- N#CCCC(N)C#N + water (O) → N#CCCC(N)C(N)=O: addition of water to the C≡N bond | -0.926
- N#CCCC(N)C#N + water (O) → N#CC(N)CCC(N)=O: addition of water to the C≡N bond | -0.805
- N#CCCC(N)C#N + chlorine (ClCl) → N#CCCC(N)(Cl)C#N + hydrogen chloride (Cl): chlorination of a saturated carbon | -1.216
- N#CCCC(N)C#N + methane (C) → hydrogen cyanide (C#N) + CC(N)CCC#N: exchange of groups with methane | 0.273
- N#CCCC(N)C#N + chlorine (ClCl) → N#CC(N)CC(Cl)C#N + hydrogen chloride (Cl): chlorination of a saturated carbon | -1.017
- N#CCCC(N)C#N + methane (C) → CC(N)C#N + CCC#N: exchange of groups with methane | 0.097
- N#Cc1ccc(C(N)CCC(=O)O)cc1 + water (O) → NC(=O)c1ccc(C(N)CCC(=O)O)cc1: addition of water to the C≡N bond | -0.768
- N#Cc1ccc(C(N)CCC(=O)O)cc1 + methane (C) → Cc1ccc(C#N)cc1 + NCCCC(=O)O: exchange of groups with methane | 0.201
- N#Cc1ccc(C(N)CCC(=O)O)cc1 + chlorine (ClCl) → N#Cc1ccc(C(N)(Cl)CCC(=O)O)cc1 + hydrogen chloride (Cl): chlorination of a saturated carbon | -1.490
- N#Cc1ccc(C(N)CCC(=O)O)cc1 + methylamine (CN) → CNC(=O)CCC(N)c1ccc(C#N)cc1 + water (O): condensation of the acid with methylamine | -0.303
- N#Cc1ccc(C(N)CCC(=O)O)cc1 + chlorine (ClCl) → N#Cc1ccc(C(N)CC(Cl)C(=O)O)cc1 + hydrogen chloride (Cl): chlorination of a saturated carbon | -1.115
- N#Cc1ccc(C(N)CCC(=O)O)cc1 + nitric acid (O[N+](=O)[O-]) → N#Cc1ccc(C(N)CCC(=O)O)cc1[N+](=O)[O-] + water (O): nitration of the aromatic ring with nitric acid | -1.064
- N#Cc1ccc(C(N)CCC(=O)O)cc1 + chlorine (ClCl) → N#Cc1ccc(C(N)CCC(=O)O)cc1Cl + hydrogen chloride (Cl): chlorination of the aromatic ring | -1.237
- N#Cc1ccc(C(N)CCC(=O)O)cc1 + chlorine (ClCl) → N#Cc1ccc(C(N)CCC(=O)O)c(Cl)c1 + hydrogen chloride (Cl): chlorination of the aromatic ring | -1.223
- N#Cc1ccc(C(N)Cc2ccc(N)cc2)cc1 + chlorine (ClCl) → N#Cc1ccc(C(N)(Cl)Cc2ccc(N)cc2)cc1 + hydrogen chloride (Cl): chlorination of a saturated carbon | -1.475
- N#Cc1ccc(C(N)Cc2ccc(N)cc2)cc1 + nitric acid (O[N+](=O)[O-]) → N#Cc1ccc(C(N)Cc2ccc(N)c([N+](=O)[O-])c2)cc1 + water (O): nitration of the aromatic ring with nitric acid | -1.409
- N#Cc1ccc(C(N)Cc2ccc(N)cc2)cc1 + water (O) → NC(=O)c1ccc(C(N)Cc2ccc(N)cc2)cc1: addition of water to the C≡N bond | -0.741
- N#Cc1ccc(C(N)Cc2ccc(N)cc2)cc1 + nitric acid (O[N+](=O)[O-]) → N#Cc1ccc(C(N)Cc2ccc(N)cc2[N+](=O)[O-])cc1 + water (O): nitration of the aromatic ring with nitric acid | -1.266
- N#Cc1ccc(C(N)Cc2ccc(N)cc2)cc1 + methane (C) → Cc1ccc(C#N)cc1 + NCCc1ccc(N)cc1: exchange of groups with methane | 0.282
- N#Cc1ccc(C(N)Cc2ccc(N)cc2)cc1 + chlorine (ClCl) → N#Cc1ccc(C(N)Cc2ccc(N)cc2Cl)cc1 + hydrogen chloride (Cl): chlorination of the aromatic ring | -1.331
- N#Cc1ccc(C(N)Cc2ccc(N)cc2)cc1 + chlorine (ClCl) → N#Cc1ccc(C(N)C(Cl)c2ccc(N)cc2)cc1 + hydrogen chloride (Cl): chlorination of a saturated carbon | -1.334
- N#Cc1ccc(C(N)Cc2ccc(N)cc2)cc1 + methane (C) → CCc1ccc(N)cc1 + N#Cc1ccc(CN)cc1: exchange of groups with methane | 0.352
- N#Cc1ccc(C(N)Cc2ccccc2)cc1 + chlorine (ClCl) → N#Cc1ccc(C(N)Cc2ccccc2)c(Cl)c1 + hydrogen chloride (Cl): chlorination of the aromatic ring | -1.245
- N#Cc1ccc(C(N)Cc2ccccc2)cc1 + nitric acid (O[N+](=O)[O-]) → N#Cc1ccc(C(N)Cc2ccccc2[N+](=O)[O-])cc1 + water (O): nitration of the aromatic ring with nitric acid | -1.250
- N#Cc1ccc(C(N)Cc2ccccc2)cc1 + water (O) → NC(=O)c1ccc(C(N)Cc2ccccc2)cc1: addition of water to the C≡N bond | -0.748
- N#Cc1ccc(C(N)Cc2ccccc2)cc1 + methane (C) → ethylbenzene (CCc1ccccc1) + N#Cc1ccc(CN)cc1: exchange of groups with methane | 0.329
- N#Cc1ccc(C(N)Cc2ccccc2)cc1 + chlorine (ClCl) → N#Cc1ccc(C(N)C(Cl)c2ccccc2)cc1 + hydrogen chloride (Cl): chlorination of a saturated carbon | -1.308
- N#Cc1ccc(C(N)Cc2ccccc2)cc1 + methane (C) → Cc1ccc(C#N)cc1 + NCCc1ccccc1: exchange of groups with methane | 0.265
- N#Cc1ccc(C(N)Cc2ccccc2)cc1 + chlorine (ClCl) → N#Cc1ccc(C(N)(Cl)Cc2ccccc2)cc1 + hydrogen chloride (Cl): chlorination of a saturated carbon | -1.461
- N#Cc1ccc(C(N)Cc2ccccc2)cc1 + chlorine (ClCl) → N#Cc1ccc(C(N)Cc2cccc(Cl)c2)cc1 + hydrogen chloride (Cl): chlorination of the aromatic ring | -1.281
- N#Cc1ccc(CC(N)C(N)=O)cc1 + chlorine (ClCl) → N#Cc1ccc(C(Cl)C(N)C(N)=O)cc1 + hydrogen chloride (Cl): chlorination of a saturated carbon | -1.272
- N#Cc1ccc(CC(N)C(N)=O)cc1 + methane (C) → CC(N)C(N)=O + Cc1ccc(C#N)cc1: exchange of groups with methane | 0.173
- N#Cc1ccc(CC(N)C(N)=O)cc1 + chlorine (ClCl) → N#Cc1ccc(CC(N)(Cl)C(N)=O)cc1 + hydrogen chloride (Cl): chlorination of a saturated carbon | -1.315
- N#Cc1ccc(CC(N)C(N)=O)cc1 + chlorine (ClCl) → N#Cc1ccc(CC(N)C(N)=O)c(Cl)c1 + hydrogen chloride (Cl): chlorination of the aromatic ring | -1.240
- N#Cc1ccc(CC(N)C(N)=O)cc1 + water (O) → ammonia (N) + N#Cc1ccc(CC(N)C(=O)O)cc1: hydrolysis of the C(=O)-N bond | 0.154
- N#Cc1ccc(CC(N)C(N)=O)cc1 + nitric acid (O[N+](=O)[O-]) → N#Cc1ccc(CC(N)C(N)=O)c([N+](=O)[O-])c1 + water (O): nitration of the aromatic ring with nitric acid | -1.112
- N#Cc1ccc(CC(N)C(N)=O)cc1 + nitric acid (O[N+](=O)[O-]) → N#Cc1ccc(CC(N)C(N)=O)cc1[N+](=O)[O-] + water (O): nitration of the aromatic ring with nitric acid | -1.042
- N#Cc1ccc(CC(N)C(N)=O)cc1 + chlorine (ClCl) → N#Cc1ccc(CC(N)C(N)=O)cc1Cl + hydrogen chloride (Cl): chlorination of the aromatic ring | -1.193